## Calculated electron affinities of radicals (isolated molecules, 298.15 K, ±2 kJ/mol)

| radical | anion | electron affinity (kJ/mol) |
| --- | --- | --- |
| [CH2]C(=O)NC1CCCC1C(F)(F)F | [CH2-]C(=O)NC1CCCC1C(F)(F)F | 179.3 |
| CC(=O)[N]C1CCCC1C(F)(F)F | CC(=O)[N-]C1CCCC1C(F)(F)F | 288.7 |
| [NH]c1ncncn1 | [NH-]c1ncncn1 | 301.7 |
| [O]C(=O)c1cc(Br)[nH]n1 | O=C([O-])c1cc(Br)[nH]n1 | 353.4 |
| O=C(O)C1=N[N]C(Br)=C1 | O=C(O)c1cc(Br)[n-]n1 | 402.9 |